## Bond strengths of O=C(O)C=CC(O)C1CC1, calculated (gas phase, 298.15 K, machine-learned potential, ±2 kJ/mol)

bond: radicals formed; bond dissociation enthalpy (kJ/mol)
C-H: O=C(O)C=C[C](O)C1CC1 + [H]; 279
C-C: O=C(O)C=C[CH]O + [CH]1CC1; 298
C-O: O=C(O)C=C[CH]C1CC1 + [OH]; 323
C-C: [CH]=CC(=O)O + O[CH]C1CC1; 413
C-C: O=[C]O + [CH]=CC(O)C1CC1; 444
O-H: [O]C(C=CC(=O)O)C1CC1 + [H]; 452
C-H: O=C(O)C=CC(O)[C]1CC1 + [H]; 453
C-O: O=[C]C=CC(O)C1CC1 + [OH]; 455
C-H: O=C(O)C=[C]C(O)C1CC1 + [H]; 456
O-H: [O]C(=O)C=CC(O)C1CC1 + [H]; 457
C-H: O=C(O)C=CC(O)C1[CH]C1 + [H]; 458
C-H: O=C(O)[C]=CC(O)C1CC1 + [H]; 470